One bond to hydrogen stretched or pressed: computed positions (bohr) and forces (hartree/bohr, ±0.00018); atoms in the order of the SMILES, hydrogens last

molecule	bond	relaxed length (bohr)	length (bohr)	force on H, away from its neighbour (hartree/bohr)	energy above the relaxed shape (hartree)
CC(=O)/C=C(\O)CC#N	O6–H14	1.881	2.069	-0.0420	0.0047
COc1ccc([C@@H](N)C(=O)NC[C@@H]2CO2)cc1	C14–H30	2.044	2.657	-0.0898	0.0374
OC(O)Cc1cccs1	C8–H17	2.034	1.789	0.1340	0.0144
OCO[SiH2]c1ccncc1	Si4–H15	2.791	3.631	-0.0619	0.0358

**CC(=O)/C=C(\O)CC#N**

atom x y z Fx Fy Fz
C1 4.625 0.825 2.064 0.0000 -0.0008 0.0016
C2 2.049 -0.357 2.040 -0.0022 0.0052 -0.0096
O3 1.374 -1.779 3.766 -0.0050 -0.0057 0.0051
C4 0.389 0.224 -0.067 0.0045 0.0006 0.0024
C5 -1.953 -0.807 -0.167 -0.0030 -0.0061 0.0071
O6 -2.863 -2.357 1.574 0.0312 -0.0029 0.0276
C7 -3.845 -0.356 -2.235 -0.0005 0.0003 -0.0007
C8 -2.940 1.344 -4.206 0.0003 0.0010 -0.0012
N9 -2.199 2.697 -5.753 -0.0004 -0.0008 0.0008
H10 4.450 2.877 2.054 -0.0003 -0.0001 0.0000
H11 5.654 0.289 0.364 -0.0001 -0.0002 -0.0001
H12 5.655 0.217 3.730 0.0001 0.0002 -0.0002
H13 1.014 1.472 -1.550 0.0005 0.0002 0.0001
H14 -1.356 -2.551 2.979 -0.0256 0.0092 -0.0332
H15 -5.561 0.419 -1.397 0.0003 -0.0001 0.0000
H16 -4.352 -2.170 -3.071 0.0002 0.0002 0.0002

**COc1ccc([C@@H](N)C(=O)NC[C@@H]2CO2)cc1**

atom x y z Fx Fy Fz
C1 2.780 -9.672 2.642 -0.0002 0.0005 0.0003
O2 3.666 -7.449 3.831 0.0001 0.0001 -0.0001
C3 3.303 -5.237 2.575 -0.0003 0.0000 -0.0002
C4 2.129 -5.031 0.233 0.0002 0.0003 0.0004
C5 1.868 -2.655 -0.885 -0.0002 -0.0003 -0.0003
C6 2.777 -0.494 0.290 -0.0003 0.0003 -0.0008
C7 2.464 2.099 -0.873 0.0002 -0.0001 -0.0001
N8 2.183 1.925 -3.615 -0.0004 -0.0001 0.0002
C9 0.151 3.358 0.327 0.0002 -0.0002 -0.0002
O10 0.295 4.373 2.391 -0.0001 0.0001 0.0002
N11 -1.993 3.168 -1.043 -0.0004 -0.0001 -0.0003
C12 -4.383 4.143 -0.164 -0.0002 -0.0003 0.0001
C13 -5.269 6.291 -1.787 0.0003 0.0040 0.0019
C14 -7.934 6.589 -2.425 -0.0204 0.0711 -0.0240
O15 -6.191 5.575 -4.227 -0.0072 0.0025 0.0027
C16 3.941 -0.732 2.648 0.0001 -0.0005 0.0006
C17 4.202 -3.069 3.784 0.0001 -0.0001 -0.0004
H18 3.255 -11.215 3.904 0.0000 -0.0001 0.0000
H19 3.700 -9.961 0.821 0.0002 -0.0002 -0.0002
H20 0.736 -9.607 2.372 -0.0001 -0.0001 0.0000
H21 1.410 -6.673 -0.736 -0.0001 -0.0001 -0.0001
H22 0.934 -2.508 -2.697 0.0002 0.0000 0.0003
H23 4.064 3.262 -0.282 0.0002 0.0001 0.0001
H24 3.553 0.802 -4.331 0.0002 -0.0001 -0.0001
H25 2.393 3.650 -4.409 0.0000 0.0002 0.0000
H26 -1.852 2.336 -2.751 0.0001 0.0000 0.0001
H27 -4.099 4.776 1.773 -0.0001 0.0000 0.0000
H28 -5.803 2.648 -0.184 0.0002 0.0001 0.0001
H29 -4.060 7.944 -1.812 0.0000 0.0001 0.0000
H30 -8.881 8.999 -3.019 0.0310 -0.0816 0.0211
H31 -9.291 5.245 -1.693 -0.0037 0.0041 -0.0017
H32 4.624 0.941 3.602 0.0000 0.0002 0.0001
H33 5.105 -3.269 5.604 0.0001 0.0001 0.0003

**OC(O)Cc1cccs1**

atom x y z Fx Fy Fz
O1 0.798 4.160 0.716 -0.0001 0.0003 0.0004
C2 -1.391 3.115 1.758 -0.0002 0.0000 -0.0002
O3 -3.427 3.204 0.051 0.0001 -0.0002 0.0003
C4 -1.056 0.355 2.516 -0.0001 0.0001 0.0005
C5 -0.101 -1.241 0.389 0.0001 -0.0002 -0.0003
C6 2.368 -1.804 -0.164 0.0005 0.0000 0.0004
C7 2.640 -3.317 -2.367 -0.0015 0.0009 0.0014
C8 0.364 -3.882 -3.445 0.0239 0.0715 0.1076
S9 -2.091 -2.556 -1.814 0.0006 0.0004 0.0005
H10 1.403 2.995 -0.547 0.0001 -0.0002 -0.0005
H11 -1.793 4.260 3.425 0.0000 0.0000 0.0000
H12 -3.522 4.901 -0.583 0.0000 0.0002 -0.0001
H13 -2.860 -0.343 3.221 0.0003 0.0000 -0.0001
H14 0.305 0.282 4.059 -0.0001 0.0001 -0.0001
H15 3.924 -1.180 1.002 -0.0001 0.0001 0.0001
H16 4.429 -3.963 -3.102 -0.0001 0.0000 -0.0001
H17 0.050 -4.854 -4.914 -0.0236 -0.0729 -0.1099

**OCO[SiH2]c1ccncc1**

atom x y z Fx Fy Fz
O1 -1.107 -4.958 0.133 -0.0005 0.0006 0.0007
C2 -2.914 -4.439 1.995 0.0001 -0.0029 -0.0016
O3 -2.681 -1.978 2.953 -0.0025 0.0041 -0.0043
Si4 -2.920 0.524 1.119 -0.0343 -0.0115 -0.0375
C5 0.146 1.529 -0.298 -0.0009 -0.0010 -0.0025
C6 1.305 0.236 -2.289 -0.0001 -0.0009 -0.0002
C7 3.585 1.113 -3.248 0.0003 -0.0006 -0.0004
N8 4.780 3.160 -2.378 0.0002 0.0005 0.0001
C9 3.675 4.403 -0.484 0.0005 0.0003 0.0001
C10 1.393 3.676 0.599 -0.0018 -0.0004 0.0012
H11 0.529 -4.938 0.918 0.0004 -0.0003 0.0001
H12 -4.738 -4.689 1.074 0.0000 0.0005 0.0001
H13 -2.740 -5.715 3.597 0.0004 0.0000 0.0007
H14 -3.789 2.597 2.757 -0.0015 -0.0009 -0.0015
H15 -5.306 -0.212 -1.517 0.0406 0.0121 0.0451
H16 0.455 -1.446 -3.081 -0.0003 0.0003 -0.0001
H17 4.505 0.129 -4.790 -0.0004 0.0002 0.0004
H18 4.663 6.059 0.200 -0.0003 -0.0003 -0.0001
H19 0.609 4.783 2.130 0.0001 0.0001 -0.0002